Bond dissociation enthalpies (computed, isolated molecules, 298.15 K, ±2 kJ/mol)

CC(C)(C)COC=Cc1ccncc1

bond	radicals formed	bond dissociation enthalpy (kJ/mol)
C-O	[CH2]C(C)(C)C + [O]C=Cc1ccncc1	257.0
C-C	tert-butyl radical, C[C](C)C + [CH2]OC=Cc1ccncc1	364.7
C-C	methyl radical, [CH3] + C[C](C)COC=Cc1ccncc1	371.6
C-H	CC(C)(C)[CH]OC=Cc1ccncc1 + hydrogen atom, [H]	407.4
C-O	CC(C)(C)C[O] + [CH]=Cc1ccncc1	421.5
C-H	[CH2]C(C)(C)COC=Cc1ccncc1 + hydrogen atom, [H]	429.3
C-H	CC(C)(C)COC=[C]c1ccncc1 + hydrogen atom, [H]	445.1
C-H	CC(C)(C)COC=Cc1c[c]ncc1 + hydrogen atom, [H]	449.2
C-H	CC(C)(C)CO[C]=Cc1ccncc1 + hydrogen atom, [H]	455.7
C-H	CC(C)(C)COC=Cc1[c]cncc1 + hydrogen atom, [H]	468.7
C-C	[CH]=COCC(C)(C)C + [c]1ccncc1	491.2

CC(=O)Nc1ncc(S)cn1

bond	radicals formed	bond dissociation enthalpy (kJ/mol)
S-H	CC(=O)Nc1ncc([S])cn1 + hydrogen atom, [H]	329.6
C-C	methyl radical, [CH3] + O=[C]Nc1ncc(S)cn1	371.6
C-N	acetyl radical, C[C]=O + [NH]c1ncc(S)cn1	374.2
C-S	CC(=O)Nc1nc[c]cn1 + sulfanyl radical, [SH]	375.3
C-H	[CH2]C(=O)Nc1ncc(S)cn1 + hydrogen atom, [H]	409.8
N-H	CC(=O)[N]c1ncc(S)cn1 + hydrogen atom, [H]	435.9
C-H	CC(=O)Nc1n[c]c(S)cn1 + hydrogen atom, [H]	449.8
C-N	CC([NH])=O + Sc1cn[c]nc1	474.0

CC1CCC(N(CC(C)(C)C)c2ncc[nH]2)O1

bond	radicals formed	bond dissociation enthalpy (kJ/mol)
C-N	CC1CC[CH]O1 + CC(C)(C)C[N]c1ncc[nH]1	278.0
C-N	CC1CCC([N]c2ncc[nH]2)O1 + [CH2]C(C)(C)C	287.7
N-H	CC1CCC(N(CC(C)(C)C)C2=NC=C[N]2)O1 + hydrogen atom, [H]	336.9
C-C	[CH2]N(c1ncc[nH]1)C1CCC(C)O1 + tert-butyl radical, C[C](C)C	338.1
C-C	C[C](C)CN(c1ncc[nH]1)C1CCC(C)O1 + methyl radical, [CH3]	364.1
C-C	methyl radical, [CH3] + CC(C)(C)CN(c1ncc[nH]1)C1CC[CH]O1	366.4
C-H	CC1CC[C](N(CC(C)(C)C)c2ncc[nH]2)O1 + hydrogen atom, [H]	383.6
C-H	C[C]1CCC(N(CC(C)(C)C)c2ncc[nH]2)O1 + hydrogen atom, [H]	391.0
C-H	CC1CCC(N([CH]C(C)(C)C)c2ncc[nH]2)O1 + hydrogen atom, [H]	410.4
C-H	CC1[CH]CC(N(CC(C)(C)C)c2ncc[nH]2)O1 + hydrogen atom, [H]	411.4
C-H	CC1C[CH]C(N(CC(C)(C)C)c2ncc[nH]2)O1 + hydrogen atom, [H]	412.5
C-H	[CH2]C(C)(C)CN(c1ncc[nH]1)C1CCC(C)O1 + hydrogen atom, [H]	429.5
C-H	[CH2]C1CCC(N(CC(C)(C)C)c2ncc[nH]2)O1 + hydrogen atom, [H]	430.7
C-N	CC1CCC([N]CC(C)(C)C)O1 + [c]1ncc[nH]1	434.4
C-H	CC1CCC(N(CC(C)(C)C)c2n[c]c[nH]2)O1 + hydrogen atom, [H]	489.6
C-H	CC1CCC(N(CC(C)(C)C)c2nc[c][nH]2)O1 + hydrogen atom, [H]	502.4

O=[N+]([O-])c1cc(CCl)on1

bond	radicals formed	bond dissociation enthalpy (kJ/mol)
C-N	O=[N+][O-] + ClCc1c[c]no1	282.9
C-Cl	[CH2]c1cc([N+](=O)[O-])no1 + chlorine atom, [Cl]	283.4
C-H	O=[N+]([O-])c1cc([CH]Cl)on1 + hydrogen atom, [H]	358.8
C-C	O=[N+]([O-])c1c[c]on1 + [CH2]Cl	448.3
C-H	O=[N+]([O-])c1[c]c(CCl)on1 + hydrogen atom, [H]	516.4

Cc1ccc(C2=CC(=O)C=CC2=O)cc1

bond	radicals formed	bond dissociation enthalpy (kJ/mol)
C-H	[CH2]c1ccc(C2=CC(=O)C=CC2=O)cc1 + hydrogen atom, [H]	371.6
C-C	methyl radical, [CH3] + O=C1C=CC(=O)C(c2cc[c]cc2)=C1	434.4
C-H	Cc1c[c]c(C2=CC(=O)C=CC2=O)cc1 + hydrogen atom, [H]	470.9
C-H	Cc1[c]cc(C2=CC(=O)C=CC2=O)cc1 + hydrogen atom, [H]	472.0
C-H	Cc1ccc(C2=CC(=O)C=[C]C2=O)cc1 + hydrogen atom, [H]	472.5
C-H	Cc1ccc(C2=[C]C(=O)C=CC2=O)cc1 + hydrogen atom, [H]	472.6
C-H	Cc1ccc(C2=CC(=O)[C]=CC2=O)cc1 + hydrogen atom, [H]	472.9
C-C	Cc1cc[c]cc1 + O=C1[C]=CC(=O)C=C1	495.9

CC(=O)Nc1cc(CN)ccn1

bond	radicals formed	bond dissociation enthalpy (kJ/mol)
C-N	[CH2]c1ccnc(NC(C)=O)c1 + amino radical, [NH2]	311.6
C-H	CC(=O)Nc1cc([CH]N)ccn1 + hydrogen atom, [H]	332.5
C-N	acetyl radical, C[C]=O + [NH]c1cc(CN)ccn1	365.4
C-C	methyl radical, [CH3] + NCc1ccnc(N[C]=O)c1	370.0
C-C	CC(=O)Nc1c[c]ccn1 + [CH2]N	400.7
C-H	[CH2]C(=O)Nc1cc(CN)ccn1 + hydrogen atom, [H]	409.6
N-H	CC(=O)Nc1cc(C[NH])ccn1 + hydrogen atom, [H]	417.8
N-H	CC(=O)[N]c1cc(CN)ccn1 + hydrogen atom, [H]	436.7
C-H	CC(=O)Nc1cc(CN)c[c]n1 + hydrogen atom, [H]	451.7
C-N	CC([NH])=O + NCc1c[c]ncc1	464.9
C-H	CC(=O)Nc1[c]c(CN)ccn1 + hydrogen atom, [H]	474.6
C-H	CC(=O)Nc1cc(CN)[c]cn1 + hydrogen atom, [H]	479.1